Calculated bond lengths and angles (isolated molecules, atoms numbered as in the SMILES, hydrogens last)

**NC(=O)COC(=O)/C=C/c1ccc(Cl)cc1**

bond: length (Å)
- N1-C2: 1.352
- C2=O3: 1.215
- C2-C4: 1.524
- C4-O5: 1.435
- O5-C6: 1.342
- C6=O7: 1.212
- C6-C8: 1.471
- C8=C9: 1.340
- C9-C10: 1.460
- C10:C11: 1.400
- C11:C12: 1.385
- C12:C13: 1.392
- C13-Cl14: 1.728
- C13:C15: 1.387
- C15:C16: 1.389
- C16:C10: 1.397
- N1-H17: 1.006
- N1-H18: 1.004
- C4-H19: 1.083
- C4-H20: 1.089
- C8-H21: 1.080
- C9-H22: 1.085
- C11-H23: 1.081
- C12-H24: 1.080
- C15-H25: 1.080
- C16-H26: 1.082

angle: value (degrees)
- N1-C2-O3: 124.0
- N1-C2-C4: 115.5
- O3-C2-C4: 120.5
- C2-C4-O5: 113.2
- C4-O5-C6: 116.9
- O5-C6-O7: 123.6
- O5-C6-C8: 110.7
- O7-C6-C8: 125.7
- C6-C8-C9: 119.7
- C8-C9-C10: 126.5
- C9-C10-C11: 122.9
- C9-C10-C16: 118.7
- C11-C10-C16: 118.5
- C10-C11-C12: 120.9

**NC(=O)COC(=O)/C=C\c1ccc(Cl)cc1**

bond: length (Å)
- N1-C2: 1.350
- C2=O3: 1.215
- C2-C4: 1.515
- C4-O5: 1.430
- O5-C6: 1.345
- C6=O7: 1.204
- C6-C8: 1.482
- C8=C9: 1.339
- C9-C10: 1.474
- C10:C11: 1.397
- C11:C12: 1.388
- C12:C13: 1.389
- C13-Cl14: 1.729
- C13:C15: 1.389
- C15:C16: 1.390
- C16:C10: 1.396
- N1-H17: 1.003
- N1-H18: 1.004
- C4-H19: 1.087
- C4-H20: 1.089
- C8-H21: 1.081
- C9-H22: 1.084
- C11-H23: 1.082
- C12-H24: 1.080
- C15-H25: 1.080
- C16-H26: 1.082

angle: value (degrees)
- N1-C2-O3: 124.4
- N1-C2-C4: 116.4
- O3-C2-C4: 119.2
- C2-C4-O5: 109.8
- C4-O5-C6: 115.6
- O5-C6-O7: 123.5
- O5-C6-C8: 112.7
- O7-C6-C8: 123.7
- C6-C8-C9: 126.8
- C8-C9-C10: 127.2
- C9-C10-C11: 121.3
- C9-C10-C16: 119.9
- C11-C10-C16: 118.7
- C10-C11-C12: 121.0

**O[C@]1(Br)CCSCS1**

bond: length (Å)
- O1-C2: 1.380
- C2-Br3: 1.985
- C2-C4: 1.517
- C4-C5: 1.526
- C5-S6: 1.806
- S6-C7: 1.796
- C7-S8: 1.812
- S8-C2: 1.812
- O1-H9: 0.963
- C4-H10: 1.091
- C4-H11: 1.087
- C5-H12: 1.089
- C5-H13: 1.089
- C7-H14: 1.089
- C7-H15: 1.088

angle: value (degrees)
- O1-C2-Br3: 110.2
- O1-C2-C4: 108.1
- O1-C2-S8: 112.9
- Br3-C2-C4: 107.9
- Br3-C2-S8: 102.9
- C4-C2-S8: 114.7
- C2-C4-C5: 112.7
- C4-C5-S6: 113.9
- C5-S6-C7: 97.9
- S6-C7-S8: 114.2
- C7-S8-C2: 97.4

**CC(C)(c1nnn[nH]1)[C@H](CN)CCO**

bond: length (Å)
- C1-C2: 1.532
- C2-C3: 1.536
- C2-C4: 1.502
- C4:N5: 1.321
- N5:N6: 1.358
- N6:N7: 1.294
- N7:N8: 1.340
- C2-C9: 1.559
- C9-C10: 1.538
- C10-N11: 1.467
- C9-C12: 1.545
- C12-C13: 1.517
- C13-O14: 1.427
- N8:C4: 1.336
- C1-H15: 1.088
- C1-H16: 1.087
- C1-H17: 1.091
- C3-H18: 1.091
- C3-H19: 1.089
- C3-H20: 1.089
- N8-H21: 1.030
- C9-H22: 1.097
- C10-H23: 1.089
- C10-H24: 1.096
- N11-H25: 1.011
- N11-H26: 1.015
- C12-H27: 1.094
- C12-H28: 1.091
- C13-H29: 1.090
- C13-H30: 1.093
- O14-H31: 0.959

angle: value (degrees)
- C1-C2-C3: 108.1
- C1-C2-C4: 107.9
- C1-C2-C9: 108.7
- C3-C2-C4: 107.5
- C3-C2-C9: 109.7
- C4-C2-C9: 114.7
- C2-C4-N5: 126.7
- C2-C4-N8: 125.2
- N5-C4-N8: 108.1
- C4-N5-N6: 105.8
- N5-N6-N7: 110.8
- N6-N7-N8: 106.2
- N7-N8-C4: 109.1
- C2-C9-C10: 117.6

**N#CC[C@H](O)CC(=O)CF**

bond: length (Å)
- N1#C2: 1.156
- C2-C3: 1.461
- C3-C4: 1.525
- C4-O5: 1.412
- C4-C6: 1.520
- C6-C7: 1.503
- C7=O8: 1.213
- C7-C9: 1.514
- C9-F10: 1.378
- C3-H11: 1.090
- C3-H12: 1.088
- C4-H13: 1.094
- O5-H14: 0.963
- C6-H15: 1.094
- C6-H16: 1.093
- C9-H17: 1.089
- C9-H18: 1.089

angle: value (degrees)
- N1-C2-C3: 177.8
- C2-C3-C4: 111.9
- C3-C4-O5: 105.1
- C3-C4-C6: 111.8
- O5-C4-C6: 111.7
- C4-C6-C7: 111.8
- C6-C7-O8: 123.3
- C6-C7-C9: 118.3
- O8-C7-C9: 118.4
- C7-C9-F10: 111.6

**CC(C)(C)CCO[C@H]1CCC[C@@H]1C=O**

bond: length (Å)
- C1-C2: 1.529
- C2-C3: 1.527
- C2-C4: 1.529
- C2-C5: 1.539
- C5-C6: 1.514
- C6-O7: 1.416
- O7-C8: 1.417
- C8-C9: 1.528
- C9-C10: 1.526
- C10-C11: 1.533
- C11-C12: 1.537
- C12-C13: 1.508
- C13=O14: 1.207
- C12-C8: 1.544
- C1-H15: 1.091
- C1-H16: 1.091
- C1-H17: 1.091
- C3-H18: 1.091
- C3-H19: 1.092
- C3-H20: 1.091
- C4-H21: 1.087
- C4-H22: 1.092
- C4-H23: 1.091
- C5-H24: 1.093
- C5-H25: 1.095
- C6-H26: 1.094
- C6-H27: 1.097
- C8-H28: 1.098
- C9-H29: 1.089
- C9-H30: 1.093
- C10-H31: 1.088
- C10-H32: 1.091
- C11-H33: 1.088
- C11-H34: 1.090
- C12-H35: 1.092
- C13-H36: 1.106

angle: value (degrees)
- C1-C2-C3: 109.0
- C1-C2-C4: 108.4
- C1-C2-C5: 107.5
- C3-C2-C4: 109.4
- C3-C2-C5: 111.1
- C4-C2-C5: 111.4
- C2-C5-C6: 117.5
- C5-C6-O7: 110.1
- C6-O7-C8: 113.3
- O7-C8-C9: 112.4
- O7-C8-C12: 106.9
- C9-C8-C12: 103.5
- C8-C9-C10: 103.1
- C9-C10-C11: 103.0